## Calculated reaction enthalpies from bond strengths (isolated molecules, 298.15 K, bond dissociation enthalpies in kcal/mol, machine-learned potential, ±0.5 kcal/mol)

N#Cc1cc(S)on1 + methane (C) -> CSc1cc(C#N)no1 + hydrogen ([H][H]): ΔH 12.5 kcal/mol
  broken: S-H in N#Cc1cc(S)on1 80.0, C-H in methane (C) 104.7
  formed: S-C in CSc1cc(C#N)no1 68.1, H-H in hydrogen ([H][H]) 104.1